# Geometry, calculated (gas phase, Å, at the energy minimum)

## OB(O/C=C/c1cnsn1)c1nnns1, C5H4BN5O2S2

19
OB(O/C=C/c1cnsn1)c1nnns1 C5H4BN5O2S2
O 0.5229 1.9945 1.5191
B -0.6222 1.4507 1.0669
O -0.6406 0.3707 0.2415
C 0.5182 -0.2292 -0.1742
C 0.4607 -1.2905 -0.9781
C 1.6516 -1.9797 -1.4545
C 1.6366 -3.1397 -2.2791
N 2.8347 -3.6021 -2.5868
S 3.9092 -2.6162 -1.8690
N 2.8844 -1.5837 -1.1535
C -2.0072 2.0572 1.4863
N -2.0608 3.0893 2.3054
N -3.3359 3.4732 2.5519
N -4.2400 2.7869 1.9618
S -3.5600 1.5745 1.0275
H 0.3552 2.7495 2.0920
H 1.4433 0.2016 0.1820
H -0.5021 -1.6691 -1.2926
H 0.7519 -3.6378 -2.6467

Rotational constants (GHz): 2.002, 0.148, 0.138

## OB(O/C=C\c1cnsn1)c1nnns1, C5H4BN5O2S2

19
OB(O/C=C\c1cnsn1)c1nnns1 C5H4BN5O2S2
O 0.9241 -0.6340 -2.6426
B 0.9639 -0.0858 -1.4143
O -0.0454 -0.2456 -0.5149
C -1.1683 -0.9672 -0.8325
C -2.1681 -1.1325 0.0352
C -2.2502 -0.6192 1.3942
C -1.2944 0.1562 2.1182
N -1.6682 0.4644 3.3455
S -3.1418 -0.1895 3.5656
N -3.3409 -0.8783 2.1119
C 2.1993 0.7754 -0.9744
N 3.2006 0.9654 -1.8116
N 4.1746 1.7331 -1.2680
N 3.9596 2.1292 -0.0713
S 2.4858 1.5636 0.4922
H 1.7139 -0.4219 -3.1509
H -1.1886 -1.3871 -1.8271
H -3.0159 -1.7111 -0.2994
H -0.3400 0.4849 1.7441

Rotational constants (GHz): 1.024, 0.228, 0.187

## NC(=O)[C@H]1CC[C@H](CCO)N[C@H]2CNCS[C@H]2C1, C12H23N3O2S

41
NC(=O)[C@H]1CC[C@H](CCO)N[C@H]2CNCS[C@H]2C1 C12H23N3O2S
N 0.5062 0.0687 -4.0566
C 1.0827 1.0684 -3.3312
O 1.7672 1.9268 -3.8550
C 0.8230 1.0253 -1.8340
C -0.6623 1.3155 -1.5670
C -1.0085 1.6489 -0.1123
C -1.5736 0.4767 0.7010
C -1.5893 0.7931 2.1991
C -2.4056 2.0180 2.5546
O -3.7239 1.8287 2.0526
N -0.9483 -0.8105 0.3783
C 0.3505 -1.1329 0.9486
C 0.5669 -2.6332 0.7177
N 1.8271 -3.1808 1.1935
C 2.9639 -2.5272 0.5952
S 3.0756 -0.7461 0.9524
C 1.4456 -0.2758 0.2931
C 1.3755 -0.2787 -1.2433
H -0.1608 -0.5561 -3.6465
H 0.5754 0.1175 -5.0563
H 1.4100 1.8565 -1.4376
H -0.9359 2.1657 -2.1948
H -1.2717 0.4689 -1.8907
H -0.1408 2.0868 0.3877
H -1.7734 2.4267 -0.1047
H -2.6110 0.3590 0.3840
H -1.9941 -0.0667 2.7388
H -0.5701 0.9540 2.5603
H -1.9561 2.9152 2.1203
H -2.4222 2.1423 3.6403
H -4.2559 2.5856 2.3010
H -1.6006 -1.5465 0.6172
H 0.4062 -0.9550 2.0312
H 0.4916 -2.8432 -0.3515
H -0.2450 -3.1785 1.2044
H 1.8831 -3.0865 2.2004
H 3.8889 -2.9655 0.9626
H 2.9204 -2.6686 -0.4853
H 1.3455 0.7473 0.6541
H 0.7639 -1.1172 -1.5783
H 2.3798 -0.4265 -1.6435

Rotational constants (GHz): 0.376, 0.306, 0.198

## NC(=O)[C@H]1CC[C@H](CCO)N[C@@H]2CNCS[C@H]2C1, C12H23N3O2S

41
NC(=O)[C@H]1CC[C@H](CCO)N[C@@H]2CNCS[C@H]2C1 C12H23N3O2S
N -4.0654 0.6826 -0.8397
C -3.2629 -0.3000 -1.3351
O -3.6732 -1.1273 -2.1255
C -1.8203 -0.2464 -0.8480
C -1.2242 -1.6637 -0.7640
C -0.7355 -2.0428 0.6288
C 0.6174 -1.4481 1.0090
C 0.9672 -1.7300 2.4740
C -0.0399 -1.2272 3.4991
O -0.2599 0.1734 3.4356
N 0.6631 0.0038 0.7538
C 1.2053 0.4176 -0.5548
C 2.5403 1.1123 -0.2697
N 3.2171 1.5941 -1.4582
C 2.4871 2.6881 -2.0631
S 0.9514 2.0841 -2.7737
C 0.2164 1.3332 -1.2848
C -1.0587 0.6716 -1.8184
H -4.9874 0.7826 -1.2225
H -3.7063 1.3971 -0.2371
H -1.8147 0.2136 0.1415
H -1.9924 -2.3655 -1.0855
H -0.4106 -1.7694 -1.4845
H -0.6524 -3.1298 0.7054
H -1.4920 -1.7356 1.3552
H 1.3814 -1.9441 0.3936
H 1.9453 -1.2918 2.6917
H 1.0664 -2.8107 2.6024
H 0.3387 -1.4259 4.5003
H -0.9853 -1.7671 3.3993
H -0.4718 0.3891 2.5206
H 1.2481 0.4218 1.4674
H 1.4017 -0.4585 -1.1775
H 2.3334 1.9294 0.4453
H 3.1888 0.3914 0.2303
H 4.1518 1.8989 -1.2179
H 3.0579 3.1056 -2.8900
H 2.2563 3.4910 -1.3501
H -0.0542 2.1356 -0.5907
H -0.8151 0.0868 -2.7088
H -1.7130 1.4801 -2.1539

Rotational constants (GHz): 0.381, 0.324, 0.203

## CSCNCCl, C3H8ClNS

14
CSCNCCl C3H8ClNS
C -2.1831 1.0025 -0.1131
S -1.2787 0.7138 1.4171
C -0.0396 -0.4289 0.8052
N 0.8654 0.2127 -0.1323
C 1.7990 -0.6383 -0.7478
Cl 2.9760 -1.4627 0.4109
H -2.9430 1.7494 0.1012
H -1.5136 1.3758 -0.8826
H -2.6668 0.0875 -0.4484
H -0.5232 -1.2637 0.2953
H 0.4715 -0.8201 1.6889
H 1.3006 1.0226 0.2880
H 1.3020 -1.4613 -1.2499
H 2.4336 -0.0893 -1.4324

Rotational constants (GHz): 6.842, 0.866, 0.802